# Calculated torsional profiles of N[C@@H]1CC=CCC1 (isolated molecules, the rest relaxed at each angle, atoms numbered as in the SMILES, hydrogens last, ±0.1 kcal/mol)

H8-N1-C2-C3 angle (degrees): relative energy (kcal/mol)
- -165: 0.1
- -150: 0.8
- -135: 1.6
- -120: 2.1
- -105: 2.0
- -90: 1.4
- -75: 0.7
- -60: 0.3
- -45: 0.4
- -30: 1.0
- -15: 1.8
- 0: 2.2
- 15: 2.0
- 30: 1.3
- 45: 0.6
- 60: 0.1
- 75: 0.3
- 90: 0.9
- 105: 1.7
- 120: 2.2
- 135: 2.0
- 150: 1.2
- 165: 0.4
- 180: 0.0